**Reaction enthalpies from bond strengths (computed, gas phase, 298.15 K, bond dissociation enthalpies in kJ/mol, ±2 kJ/mol)**

O=C(O)COC(=O)C(O)C1CC1 + hydrogen sulfide, S → O=C(O)COC(=O)C(O)S + cyclopropane, C1CC1; broken C-C in O=C(O)COC(=O)C(O)C1CC1 356.6, S-H in hydrogen sulfide, S 380.5; formed C-S in O=C(O)COC(=O)C(O)S 247.0, C-H in cyclopropane, C1CC1 454.7; ΔH 737.1 - 701.7 = 35.4 kJ/mol

O=C(O)COC(=O)C(O)O + hydrogen bromide, Br → O=C(OCBr)C(O)O + formic acid, O=CO; broken C-C in O=C(O)COC(=O)C(O)O 375.7, Br-H in hydrogen bromide, Br 364.7; formed C-Br in O=C(OCBr)C(O)O 283.5, C-H in formic acid, O=CO 411.6; ΔH 740.4 - 695.1 = 45.3 kJ/mol

O=C(OCBr)C(O)CO + chloromethane, CCl → CC(=O)OCBr + OCC(O)Cl; broken C-C in O=C(OCBr)C(O)CO 380.3, C-Cl in chloromethane, CCl 349.7; formed C-C in CC(=O)OCBr 392.3, C-Cl in OCC(O)Cl 353.4; ΔH 730.0 - 745.7 = -15.7 kJ/mol